## Conformers, computed (gas phase, atoms numbered as in the SMILES, hydrogens last, from a machine-learned potential, ±0.1 kcal/mol)

### COc1ccc([C@H](O)CC(C)C)cc1

conformer,shape,relative energy (kcal/mol)
1,C1-O2-C3-C4 0°; C5-C6-C7-O8 -132°; C6-C7-O8-H21 50°; C6-C7-C9-C10 180°; C7-C9-C10-C11 -176°,0.00
2,C1-O2-C3-C4 0°; C5-C6-C7-O8 -126°; C6-C7-O8-H21 51°; C6-C7-C9-C10 -59°; C7-C9-C10-C11 -62°,0.02
3,C1-O2-C3-C4 -179°; C5-C6-C7-O8 -137°; C6-C7-O8-H21 50°; C6-C7-C9-C10 180°; C7-C9-C10-C11 -173°,0.09
4,C1-O2-C3-C4 -179°; C5-C6-C7-O8 -130°; C6-C7-O8-H21 53°; C6-C7-C9-C10 -58°; C7-C9-C10-C11 176°,0.13
5,C1-O2-C3-C4 -1°; C5-C6-C7-O8 48°; C6-C7-O8-H21 -171°; C6-C7-C9-C10 -61°; C7-C9-C10-C11 -64°,1.43

### c1ccc2cc(NC[C@H]3CCC[C@H]4CCC[C@H]43)ccc2c1

conformer,shape,relative energy (kcal/mol)
1,C5-C6-N7-C8 -21°; C6-N7-C8-C9 -65°; N7-C8-C9-C10 178°; C8 on C9 equatorial; C14 on C13 equatorial; C16 on C17 axial,0.00
2,C5-C6-N7-C8 -15°; C6-N7-C8-C9 -179°; N7-C8-C9-C10 176°; C8 on C9 equatorial; C14 on C13 equatorial; C16 on C17 axial,0.13
3,C5-C6-N7-C8 16°; C6-N7-C8-C9 177°; N7-C8-C9-C10 66°; C8 on C9 equatorial; C14 on C13 equatorial; C16 on C17 axial,0.44
4,C5-C6-N7-C8 148°; C6-N7-C8-C9 -57°; N7-C8-C9-C10 180°; C8 on C9 equatorial; C14 on C13 equatorial; C16 on C17 axial,0.69

### c1ccc2cc(NC[C@H]3CCC[C@@H]4CCC[C@@H]43)ccc2c1

conformer,shape,relative energy (kcal/mol)
1,C5-C6-N7-C8 12°; C6-N7-C8-C9 -86°; N7-C8-C9-C10 167°; C8 on C9 axial; C14 on C13 equatorial; C16 on C17 axial,0.00
2,C5-C6-N7-C8 16°; C6-N7-C8-C9 169°; N7-C8-C9-C10 163°; C8 on C9 axial; C14 on C13 equatorial; C16 on C17 axial,0.28
3,C5-C6-N7-C8 166°; C6-N7-C8-C9 88°; N7-C8-C9-C10 64°; C8 on C9 axial; C14 on C13 equatorial; C16 on C17 axial,1.38
4,C5-C6-N7-C8 -15°; C6-N7-C8-C9 -176°; N7-C8-C9-C10 -66°; C8 on C9 axial; C14 on C13 equatorial; C16 on C17 axial,1.83
5,C5-C6-N7-C8 -19°; C6-N7-C8-C9 -64°; N7-C8-C9-C10 -179°,1.87

### O=C[C@H]1C(=O)NC(=O)[C@H]1[C@H]1CO1

conformer,shape,relative energy (kcal/mol)
1,O1-C2-C3-C4 -171°; C7-C9-C10-C11 -16°,0.00
2,O1-C2-C3-C4 -100°; C7-C9-C10-C11 -170°,2.45
3,O1-C2-C3-C4 -160°; C7-C9-C10-C11 -144°,2.98
4,O1-C2-C3-C4 -3°; C7-C9-C10-C11 -18°,3.01

### COC(=O)C[C@H](C)C(C)=O

conformer,shape,relative energy (kcal/mol)
1,C1-O2-C3-O4 -1°; O2-C3-C5-C6 -177°; C3-C5-C6-C7 -177°; C5-C6-C8-C9 -142°,0.00
2,C1-O2-C3-O4 -1°; O2-C3-C5-C6 167°; C3-C5-C6-C7 -70°; C5-C6-C8-C9 -157°,1.65
3,C1-O2-C3-O4 1°; O2-C3-C5-C6 178°; C3-C5-C6-C7 68°; C5-C6-C8-C9 155°,1.80
4,C1-O2-C3-O4 -1°; O2-C3-C5-C6 -111°; C3-C5-C6-C7 63°; C5-C6-C8-C9 -50°,2.73

### OCC/C=C\OCB(O)O

conformer,shape,relative energy (kcal/mol)
1,H11-O1-C2-C3 -60°; O1-C2-C3-C4 54°; C2-C3-C4-C5 -91°; C4-C5-O6-C7 162°; C5-O6-C7-B8 -132°; hydrogen bond O10-H···O1 1.95 Å,0.00
2,H11-O1-C2-C3 -64°; O1-C2-C3-C4 -177°; C2-C3-C4-C5 88°; C4-C5-O6-C7 175°; C5-O6-C7-B8 180°,2.96
3,H11-O1-C2-C3 -64°; O1-C2-C3-C4 60°; C2-C3-C4-C5 81°; C4-C5-O6-C7 167°; C5-O6-C7-B8 175°,5.33
4,H11-O1-C2-C3 71°; O1-C2-C3-C4 -62°; C2-C3-C4-C5 -21°; C4-C5-O6-C7 162°; C5-O6-C7-B8 -80°; hydrogen bond O1-H···O10 2.09 Å,7.51
5,H11-O1-C2-C3 -177°; O1-C2-C3-C4 -178°; C2-C3-C4-C5 -90°; C4-C5-O6-C7 -173°; C5-O6-C7-B8 -72°,10.20